Conformers (computed, gas phase, atoms numbered as in the SMILES, hydrogens last, machine-learned potential, ±0.1 kcal/mol):

**COc1cccc([C@H](C)CCN)c1**

conformer: shape | ΔE (kcal/mol)
1: C1-O2-C3-C4 -179°; C6-C7-C8-C9 -124°; C7-C8-C10-C11 -61°; C8-C10-C11-N12 -63°; C10-C11-N12-H28 174° | 0.00
2: C1-O2-C3-C4 -179°; C6-C7-C8-C9 -114°; C7-C8-C10-C11 -58°; C8-C10-C11-N12 -179°; C10-C11-N12-H28 -176° | 0.29
3: C1-O2-C3-C4 -1°; C6-C7-C8-C9 64°; C7-C8-C10-C11 -56°; C8-C10-C11-N12 -60°; C10-C11-N12-H28 -53° | 0.36
4: C1-O2-C3-C4 -1°; C6-C7-C8-C9 64°; C7-C8-C10-C11 -60°; C8-C10-C11-N12 -178°; C10-C11-N12-H28 56° | 0.52
5: C1-O2-C3-C4 0°; C6-C7-C8-C9 -115°; C7-C8-C10-C11 -59°; C8-C10-C11-N12 -179°; C10-C11-N12-H28 -177° | 0.55

**O=C(O)N(c1ccco1)c1ccco1**

1: O1-C2-O3-H15 0°; O1-C2-N4-C5 180°; C2-N4-C5-C6 99°; C2-N4-C10-C11 97° | 0.00
2: O1-C2-O3-H15 0°; O1-C2-N4-C5 -179°; C2-N4-C5-C6 94°; C2-N4-C10-C11 -10° | 0.05
3: O1-C2-O3-H15 1°; O1-C2-N4-C5 -175°; C2-N4-C5-C6 -100°; C2-N4-C10-C11 100° | 0.54
4: O1-C2-O3-H15 -171°; O1-C2-N4-C5 -4°; C2-N4-C5-C6 98°; C2-N4-C10-C11 131° | 3.39
5: O1-C2-O3-H15 -167°; O1-C2-N4-C5 -163°; C2-N4-C5-C6 118°; C2-N4-C10-C11 -28° | 3.74